Computed conformers (isolated molecules, atoms numbered as in the SMILES, hydrogens last, machine-learned potential, ±0.004 eV)

**O=[N+]([O-])N1CCO[C@@H](S)C1**

{"conformer": "1", "shape": "O1-N2-N4-C5 -25°; O7-C8-S9-H16 91°", "delta_e_ev": 0.000}
{"conformer": "2", "shape": "O1-N2-N4-C5 -25°; O7-C8-S9-H16 -68°", "delta_e_ev": 0.012}
{"conformer": "3", "shape": "O1-N2-N4-C5 -26°; O7-C8-S9-H16 66°", "delta_e_ev": 0.048}
{"conformer": "4", "shape": "O1-N2-N4-C5 25°; O7-C8-S9-H16 -70°", "delta_e_ev": 0.048}
{"conformer": "5", "shape": "O1-N2-N4-C5 -27°; O7-C8-S9-H16 -172°", "delta_e_ev": 0.110}

18
O=[N+]([O-])N1CCO[C@@H](S)C1 conformer 1, 0.000 eV
O -2.535 -1.500 0.660
N -1.762 -0.722 1.189
O -1.831 -0.305 2.331
N -0.733 -0.215 0.390
C -0.376 -1.073 -0.738
C 0.581 -0.298 -1.622
O 1.706 0.165 -0.896
C 1.339 0.998 0.177
S 0.648 2.609 -0.326
C 0.421 0.261 1.144
H -1.275 -1.327 -1.289
H 0.094 -1.994 -0.377
H 0.065 0.548 -2.084
H 0.967 -0.946 -2.404
H 2.268 1.243 0.687
H -0.632 2.220 -0.351
H 0.088 0.920 1.936
H 0.967 -0.585 1.574

18
O=[N+]([O-])N1CCO[C@@H](S)C1 conformer 2, 0.012 eV
O 1.916 1.312 2.131
N 0.748 1.361 1.790
O -0.107 2.091 2.260
N 0.339 0.456 0.809
C 1.416 -0.011 -0.058
C 0.867 -1.142 -0.903
O -0.289 -0.745 -1.626
C -1.317 -0.288 -0.785
S -2.025 -1.588 0.291
C -0.853 0.873 0.083
H 1.773 0.808 -0.692
H 2.236 -0.368 0.556
H 1.601 -1.440 -1.647
H 0.629 -1.996 -0.267
H -2.105 0.061 -1.445
H -2.580 -2.268 -0.719
H -1.625 1.158 0.789
H -0.624 1.725 -0.567

18
O=[N+]([O-])N1CCO[C@@H](S)C1 conformer 3, 0.048 eV
O 1.297 -2.080 -1.466
N 0.922 -1.828 -0.333
O 1.485 -2.166 0.694
N -0.294 -1.153 -0.202
C -0.649 -0.327 -1.358
C 0.122 0.978 -1.311
O -0.117 1.654 -0.081
C 0.301 0.882 1.029
S 0.080 1.829 2.536
C -0.452 -0.441 1.067
H -0.459 -0.884 -2.268
H -1.717 -0.133 -1.268
H 1.194 0.785 -1.430
H -0.203 1.653 -2.098
H 1.379 0.687 0.968
H -1.256 1.861 2.466
H -1.518 -0.245 1.174
H -0.116 -1.070 1.882

18
O=[N+]([O-])N1CCO[C@@H](S)C1 conformer 4, 0.048 eV
O -0.402 2.331 -2.181
N -0.775 1.194 -1.953
O -1.626 0.580 -2.571
N -0.127 0.513 -0.921
C 0.474 1.385 0.083
C 1.297 0.516 1.009
O 0.508 -0.509 1.591
C 0.002 -1.361 0.585
S -0.982 -2.664 1.337
C -0.896 -0.604 -0.381
H 1.106 2.111 -0.417
H -0.302 1.913 0.646
H 1.683 1.112 1.832
H 2.136 0.077 0.459
H 0.835 -1.805 0.032
H 0.054 -3.295 1.897
H -1.199 -1.251 -1.196
H -1.786 -0.245 0.147

**O=[N+]([O-])N1CCO[C@@H](c2ccccc2)C1**

{"conformer": "1", "shape": "O1-N2-N4-C5 23°; O7-C8-C9-C10 31°", "delta_e_ev": 0.000}
{"conformer": "2", "shape": "O1-N2-N4-C5 -27°; O7-C8-C9-C10 -154°", "delta_e_ev": 0.019}
{"conformer": "3", "shape": "O1-N2-N4-C5 24°; O7-C8-C9-C10 -48°", "delta_e_ev": 0.064}
{"conformer": "4", "shape": "O1-N2-N4-C5 166°; O7-C8-C9-C10 32°", "delta_e_ev": 0.227}